## Computed effects of one substituent (isolated molecules, 298.15 K, ±0.5 kcal/mol)

### Bond dissociation enthalpy

| substituent | molecule | product | bond dissociation enthalpy (kcal/mol) |
| --- | --- | --- | --- |
| H | C=Cc1ccon1 | C=Cc1[c]con1 + [H] | 121.2 |
| acetoxy | C=Cc1cc(OC(C)=O)on1 | C=Cc1[c]c(OC(C)=O)on1 + [H] | 121.8 |
| carboxy | C=Cc1cc(C(=O)O)on1 | C=Cc1[c]c(C(=O)O)on1 + [H] | 122.1 |
| aminomethyl | C=Cc1cc(CN)on1 | C=Cc1[c]c(CN)on1 + [H] | 120.9 |
| carbamoyl | C=Cc1cc(C(N)=O)on1 | C=Cc1[c]c(C(N)=O)on1 + [H] | 122.3 |
| methyl | C=Cc1cc(C)on1 | C=Cc1[c]c(C)on1 + [H] | 120.9 |
| trifluoromethoxy | C=Cc1cc(OC(F)(F)F)on1 | C=Cc1[c]c(OC(F)(F)F)on1 + [H] | 122.5 |
| trifluoromethyl | C=Cc1cc(C(F)(F)F)on1 | C=Cc1[c]c(C(F)(F)F)on1 + [H] | 122.1 |
| bromo | C=Cc1cc(Br)on1 | C=Cc1[c]c(Br)on1 + [H] | 122.0 |
| ethyl | C=Cc1cc(CC)on1 | C=Cc1[c]c(CC)on1 + [H] | 120.9 |
| 4-aminophenyl | C=Cc1cc(-c2ccc(N)cc2)on1 | C=Cc1[c]c(-c2ccc(N)cc2)on1 + [H] | 120.6 |
| hydroxy | C=Cc1cc(O)on1 | C=Cc1[c]c(O)on1 + [H] | 122.4 |
| tert-butyl | C=Cc1cc(C(C)(C)C)on1 | C=Cc1[c]c(C(C)(C)C)on1 + [H] | 120.6 |
| phenyl | C=Cc1cc(-c2ccccc2)on1 | C=Cc1[c]c(-c2ccccc2)on1 + [H] | 120.6 |
| methylsulfinyl | C=Cc1cc(S(C)=O)on1 | C=Cc1[c]c(S(C)=O)on1 + [H] | 122.8 |
| benzyl | C=Cc1cc(Cc2ccccc2)on1 | C=Cc1[c]c(Cc2ccccc2)on1 + [H] | 121.4 |
| methoxycarbonyl | C=Cc1cc(C(=O)OC)on1 | C=Cc1[c]c(C(=O)OC)on1 + [H] | 122.0 |

### Deprotonation enthalpy

| substituent | molecule | product | deprotonation enthalpy (kcal/mol) |
| --- | --- | --- | --- |
| ethynyl | C#CC(N)C(=O)NCCC=C | C#C[C-](N)C(=O)NCCC=C | 353.8 |
| methyl | C=CCCNC(=O)C(C)N | C=CCCNC(=O)[C-](C)N | 376.6 |
| cyclopropyl | C=CCCNC(=O)C(N)C1CC1 | C=CCCNC(=O)[C-](N)C1CC1 | 376.2 |
| tert-butyl | C=CCCNC(=O)C(N)C(C)(C)C | C=CCCNC(=O)[C-](N)C(C)(C)C | 375.8 |
| chloro | C=CCCNC(=O)C(N)Cl | C=CCCNC(=O)[C-](N)Cl | 369.1 |
| H | C=CCCNC(=O)CN | C=CCCNC(=O)[CH-]N | 376.9 |

### Hydrogenation of the C=O bond with [H][H]

| substituent | molecule | product | reaction enthalpy (kcal/mol) |
| --- | --- | --- | --- |
| mercapto | COc1ccc(C(CS)CC=O)cc1 | COc1ccc(C(CS)CCO)cc1 | -17.3 |
| 2-thienyl | COc1ccc(C(CC=O)Cc2cccs2)cc1 | COc1ccc(C(CCO)Cc2cccs2)cc1 | -16.6 |
| hydroxy | COc1ccc(C(CO)CC=O)cc1 | COc1ccc(C(CO)CCO)cc1 | -17.3 |
| H | COc1ccc(C(C)CC=O)cc1 | COc1ccc(C(C)CCO)cc1 | -17.3 |
| isopropenyl | C=C(C)CC(CC=O)c1ccc(OC)cc1 | C=C(C)CC(CCO)c1ccc(OC)cc1 | -17.5 |
| methoxymethyl | COCCC(CC=O)c1ccc(OC)cc1 | COCCC(CCO)c1ccc(OC)cc1 | -14.7 |
| cyclobutyl | COc1ccc(C(CC=O)CC2CCC2)cc1 | COc1ccc(C(CCO)CC2CCC2)cc1 | -16.4 |
| methoxy | COCC(CC=O)c1ccc(OC)cc1 | COCC(CCO)c1ccc(OC)cc1 | -16.2 |